(LiF)9 clusters by shape (machine-learned potential, ±0.4 kcal/mol), calculated:

shape,neighbours per atom,length × width × height (Å),energy above the lowest of the shapes tried (kcal/mol)
stack of 3 rings of 6 atoms,3.3,3.8 × 3.8 × 3.4,0.0
block of 2 × 3 × 3 atoms,3.7,3.9 × 3.9 × 2.0,3.0

Lowest (Å):
18
Li9F9
Li      1.716     -0.009      0.097
F       0.916      1.571      0.008
Li     -0.854      1.490      0.092
F      -1.818      0.004     -0.002
Li     -0.865     -1.489      0.088
F       0.904     -1.583      0.004
F       1.958     -0.012      1.898
Li      0.936      1.613      1.897
F      -0.982      1.702      1.892
Li     -1.873      0.002      1.886
F      -0.995     -1.705      1.887
Li      0.925     -1.630      1.893
Li      1.706     -0.013      3.696
F       0.905      1.567      3.785
Li     -0.863      1.485      3.692
F      -1.828     -0.001      3.776
Li     -0.875     -1.494      3.687
F       0.893     -1.587      3.782